**Proton affinities, computed (isolated molecules, 298.15 K, ±0.5 kcal/mol)**

CN=C(C)Br:

ion formed	atom	proton affinity (kcal/mol)
C[NH+]=C(C)Br	N	213.8

CN=C(C)C(=O)OC:

ion formed	atom	proton affinity (kcal/mol)
C[NH+]=C(C)C(=O)OC	N	226.5

CN=C(C)C(C)(C)C:

ion formed	atom	proton affinity (kcal/mol)
C[NH+]=C(C)C(C)(C)C	N	234.9